## Reaction enthalpies from bond strengths (calculated, gas phase, 298.15 K, bond dissociation enthalpies in kJ/mol, ±3 kJ/mol)

CS(=O)(=O)C1CCCC1C(F)(F)F + OO (hydrogen peroxide) -> OC1CCCC1C(F)(F)F + CS(=O)(=O)O: ΔH -265 kJ/mol
  broken: C-S in CS(=O)(=O)C1CCCC1C(F)(F)F 294, O-O in OO (hydrogen peroxide) 210
  formed: C-O in OC1CCCC1C(F)(F)F 391, S-O in CS(=O)(=O)O 378